**Deprotonation enthalpies of COS(C)(=O)=O (methyl methanesulfonate), calculated (isolated molecules, 298.15 K, ±0.4 kcal/mol)**

| ion formed | atom | deprotonation enthalpy (kcal/mol) |
| --- | --- | --- |
| [CH2-]S(=O)(=O)OC | C | 363.6 |